Deprotonation enthalpy by substituent, computed (gas phase, 298.15 K, ±0.5 kcal/mol)

substituent: molecule | product | deprotonation enthalpy (kcal/mol)
- cyano: N#CC(N)C(=O)OCCO | N#C[C-](N)C(=O)OCCO | 332.2
- formyl: NC(C=O)C(=O)OCCO | N[C-](C=O)C(=O)OCCO | 332.7
- nitro: NC(C(=O)OCCO)[N+](=O)[O-] | N[C-](C(=O)OCCO)[N+](=O)[O-] | 333.6
- acetyl: CC(=O)C(N)C(=O)OCCO | CC(=O)[C-](N)C(=O)OCCO | 335.0
- carboxy: NC(C(=O)O)C(=O)OCCO | N[C-](C(=O)O)C(=O)OCCO | 337.8
- methoxycarbonyl: COC(=O)C(N)C(=O)OCCO | COC(=O)[C-](N)C(=O)OCCO | 340.5
- trifluoromethyl: NC(C(=O)OCCO)C(F)(F)F | N[C-](C(=O)OCCO)C(F)(F)F | 345.5
- carbamoyl: NC(=O)C(N)C(=O)OCCO | NC(=O)[C-](N)C(=O)OCCO | 346.0
- acetamido: CC(=O)NC(N)C(=O)OCCO | CC(=O)N[C-](N)C(=O)OCCO | 352.5
- mercapto: NC(S)C(=O)OCCO | N[C-](S)C(=O)OCCO | 354.6
- hydroxymethyl: NC(CO)C(=O)OCCO | N[C-](CO)C(=O)OCCO | 355.9
- acetoxy: CC(=O)OC(N)C(=O)OCCO | CC(=O)O[C-](N)C(=O)OCCO | 358.5
- cyclopropyl: NC(C(=O)OCCO)C1CC1 | N[C-](C(=O)OCCO)C1CC1 | 358.8
- isopropyl: CC(C)C(N)C(=O)OCCO | CC(C)[C-](N)C(=O)OCCO | 359.2
- ethyl: CCC(N)C(=O)OCCO | CC[C-](N)C(=O)OCCO | 359.8
- amino: NC(N)C(=O)OCCO | N[C-](N)C(=O)OCCO | 360.0
- aminomethyl: NCC(N)C(=O)OCCO | NC[C-](N)C(=O)OCCO | 360.7
- tert-butyl: CC(C)(C)C(N)C(=O)OCCO | CC(C)(C)[C-](N)C(=O)OCCO | 361.5
- methoxy: COC(N)C(=O)OCCO | CO[C-](N)C(=O)OCCO | 362.6
- fluoro: NC(F)C(=O)OCCO | N[C-](F)C(=O)OCCO | 364.7